Bonds broken and formed (calculated, gas phase, 298.15 K, bond dissociation enthalpies in kJ/mol, ±1.9 kJ/mol):

CS(=O)C(O)CC(F)(F)F + OO (hydrogen peroxide) → CS(=O)C(O)O + OCC(F)(F)F: ΔH -230.8 kJ/mol
  broken: C-C in CS(=O)C(O)CC(F)(F)F 360.6, O-O in OO (hydrogen peroxide) 209.5
  formed: C-O in CS(=O)C(O)O 403.0, C-O in OCC(F)(F)F 397.9

CSC(C)O + C (methane) → CSC(C)C + O (water): ΔH -24.1 kJ/mol
  broken: C-O in CSC(C)O 379.5, C-H in C (methane) 438.0
  formed: C-C in CSC(C)C 345.2, O-H in O (water) 496.4

CSCC(O)CC(=O)O + Cl (hydrogen chloride) → CSCC(O)C(Cl)C(=O)O + [H][H] (hydrogen): ΔH 83.4 kJ/mol
  broken: C-H in CSCC(O)CC(=O)O 403.5, Cl-H in Cl (hydrogen chloride) 431.1
  formed: C-Cl in CSCC(O)C(Cl)C(=O)O 315.8, H-H in [H][H] (hydrogen) 435.4

CSCCO + C (methane) → CSCC(C)O + [H][H] (hydrogen): ΔH 33.9 kJ/mol
  broken: C-H in CSCCO 390.9, C-H in C (methane) 438.0
  formed: C-C in CSCC(C)O 359.6, H-H in [H][H] (hydrogen) 435.4